**Computed geometry and vibrations (isolated molecules, Å, at the energy minimum)**

O[C@@H](CC(F)(F)F)c1ccncc1, C8H8F3NO

Vibrational wavenumbers, cm⁻¹: 28, 38, 82, 104, 179, 237, 253, 308, 353, 375, 383, 403, 498, 529, 543, 591, 599, 676, 679, 757, 824, 833, 883, 894, 899, 983, 1007, 1008, 1024, 1090, 1098, 1106, 1161, 1188, 1223, 1234, 1245, 1283, 1291, 1302, 1357, 1367, 1403, 1442, 1454, 1471, 1533, 1614, 1650, 3023, 3078, 3138, 3169, 3176, 3186, 3224, 3850
Zero-point energy: 408.7 kJ/mol
Entropy at 298.15 K (vibrations below 60 cm^-1 counted as 60): 444.1 J/(mol K)
Rotational constants (GHz): 1.921, 0.387, 0.358

21
C8H8F3NO
C -0.2326 -0.1860 1.5989
H 2.8761 0.5363 -2.7584
C -0.5195 1.2653 -1.2475
H -0.4800 0.8747 1.6015
C 1.9082 0.7288 -2.3140
C 0.0936 2.0902 -2.1805
H -0.4019 2.9905 -2.5201
F -2.3738 -0.6428 2.4643
N 1.2922 1.8423 -2.7155
H 1.9202 -1.0554 -1.1082
C 1.3806 -0.1632 -1.3860
H -0.2627 -2.6358 0.7660
H 0.8188 -0.2984 1.8593
H -1.5589 -0.8284 0.0309
H -1.4979 1.5203 -0.8604
C -1.0647 -0.8230 2.6778
O 0.0966 -2.0680 0.0813
C 0.1364 0.1101 -0.8337
F -0.8687 -2.1547 2.7547
C -0.4799 -0.7843 0.2104
F -0.7820 -0.3186 3.8794

COc1cccc(OC)c1, C8H10O2

Vibrational wavenumbers, cm⁻¹: 83, 99, 194, 212, 217, 283, 287, 297, 428, 465, 471, 543, 594, 630, 699, 736, 774, 852, 865, 934, 979, 1010, 1082, 1092, 1107, 1178, 1183, 1184, 1200, 1216, 1250, 1302, 1325, 1376, 1471, 1476, 1501, 1506, 1506, 1518, 1520, 1534, 1643, 1660, 3023, 3024, 3092, 3092, 3158, 3159, 3191, 3216, 3229, 3231
Zero-point energy: 436.0 kJ/mol
Entropy at 298.15 K (vibrations below 60 cm^-1 counted as 60): 394.1 J/(mol K)
Rotational constants (GHz): 2.556, 0.897, 0.669

20
C8H10O2
H -0.0124 -3.9320 1.2931
C -0.1553 1.3153 -0.6305
H -2.5505 1.2141 -1.8049
H -1.3025 0.8134 -3.0098
H -2.0554 2.4232 -3.0095
C 1.4246 1.1029 1.1586
H -1.2114 -0.5059 -1.1422
H 1.6130 -0.8422 2.0537
H 2.1648 1.5426 1.8122
O -0.7212 2.1543 -1.5367
C 0.8063 1.8895 0.2095
H 0.2026 -2.6038 2.4537
C 0.4066 -2.9419 1.4366
H 1.0431 2.9364 0.0952
H 1.4852 -2.9760 1.2759
C 0.1636 -0.8065 0.4561
C -1.7126 1.6069 -2.3830
O -0.2254 -2.1097 0.4847
C 1.1161 -0.2539 1.2997
C -0.4791 -0.0265 -0.5124

C=C[C@@H]1C[C@@H]2CCC[C@@H]2[C@H]2CC[C@H](P(C)C)CN[C@@H]21, C17H30NP

Vibrational wavenumbers, cm⁻¹: 34, 41, 46, 64, 86, 103, 141, 160, 169, 194, 207, 214, 233, 253, 269, 274, 284, 294, 322, 342, 353, 366, 393, 416, 422, 437, 485, 560, 583, 599, 638, 642, 670, 698, 712, 724, 741, 795, 824, 829, 858, 869, 876, 880, 892, 908, 929, 932, 937, 949, 962, 973, 990, 1016, 1021, 1027, 1032, 1038, 1058, 1071, 1079, 1101, 1116, 1127, 1130, 1152, 1172, 1175, 1203, 1207, 1210, 1221, 1244, 1251, 1255, 1277, 1286, 1307, 1312, 1315, 1317, 1326, 1327, 1330, 1336, 1341, 1347, 1348, 1351, 1358, 1360, 1375, 1382, 1391, 1395, 1400, 1422, 1462, 1466, 1469, 1476, 1483, 1485, 1491, 1492, 1494, 1498, 1501, 1511, 1513, 1687, 2890, 2962, 2990, 2991, 3000, 3011, 3014, 3018, 3020, 3021, 3022, 3026, 3030, 3036, 3038, 3058, 3063, 3073, 3079, 3094, 3096, 3103, 3106, 3108, 3122, 3129, 3135, 3150, 3230, 3552
Zero-point energy: 1168.0 kJ/mol
Entropy at 298.15 K (vibrations below 60 cm^-1 counted as 60): 596.4 J/(mol K)
Rotational constants (GHz): 0.593, 0.193, 0.159

49
C17H30NP
H 0.4909 1.1926 3.4215
H 2.5546 -3.5070 -3.0222
C 2.1424 -2.9709 -3.8764
C -0.4005 1.4603 2.8492
H -1.4702 4.6838 2.6633
H 2.8830 -2.2536 -4.2356
H 2.3546 -0.8932 -0.4217
H -2.3541 -1.5586 0.8359
H 1.9652 -2.4819 -1.0483
C 1.2309 -0.8519 -2.2668
C -0.7436 3.2206 1.1891
C 0.5038 1.2352 -0.9471
C 0.3513 -1.1387 -4.9382
C -1.0915 2.6830 3.4890
H 0.1946 -1.8093 -5.7831
C 0.2389 0.3078 -2.1365
H -2.6996 -3.7634 1.8030
H -0.7861 2.8436 4.5220
C -1.9037 -3.1212 2.1519
H 1.5817 1.3317 -0.7751
H 0.2325 4.2531 2.8044
C 0.2872 -0.5007 0.9468
H -2.2126 0.5221 2.2184
N 0.3913 -1.5631 -0.0428
H -1.6548 -0.0424 3.7752
H 1.2265 -0.5172 -5.1410
H 0.2714 0.8902 -3.0582
H -0.5269 -0.5014 -4.8525
C -0.6467 -0.9570 2.0987
H -0.2876 3.8528 0.4284
H -1.2697 -3.4987 2.9447
H 1.2802 -0.3005 1.3883
H -0.7755 -0.0915 -2.0516
C -1.7074 -1.9093 1.6333
C -0.1878 0.8296 0.3557
C 1.5602 -1.4781 -0.9048
C 0.0174 1.9116 1.4199
P 0.5622 -2.1464 -3.4134
H 1.0880 2.1460 1.4388
C -0.7610 3.8621 2.5731
H -2.1727 2.5224 3.4930
C -1.3135 0.2474 2.7796
H 0.1505 2.2364 -1.2027
H -1.2583 0.7368 0.1341
H -1.7675 3.0008 0.8704
H 0.3481 -2.4610 0.4165
H 2.1642 -0.4709 -2.7005
H 1.9491 -3.7020 -4.6608
H -0.0295 -1.4801 2.8355

C=C[C@@H]1C[C@@H]2CCC[C@H]2[C@@H]2CC[C@H](P(C)C)CN[C@@H]21, C17H30NP

Vibrational wavenumbers, cm⁻¹: 33, 48, 70, 74, 97, 99, 118, 154, 161, 176, 190, 219, 223, 245, 249, 273, 274, 284, 322, 325, 330, 373, 397, 426, 463, 485, 515, 520, 568, 583, 643, 680, 689, 720, 725, 730, 774, 805, 824, 834, 840, 869, 890, 896, 912, 914, 924, 938, 943, 952, 963, 964, 970, 993, 1012, 1022, 1028, 1047, 1054, 1064, 1090, 1107, 1117, 1135, 1139, 1157, 1158, 1164, 1183, 1205, 1220, 1230, 1237, 1257, 1259, 1278, 1285, 1287, 1307, 1311, 1314, 1320, 1326, 1328, 1329, 1333, 1343, 1346, 1356, 1368, 1381, 1382, 1392, 1399, 1401, 1415, 1421, 1456, 1466, 1468, 1475, 1480, 1487, 1491, 1493, 1495, 1500, 1506, 1520, 1521, 1687, 2937, 2951, 2966, 2980, 2992, 3001, 3014, 3019, 3019, 3022, 3023, 3027, 3031, 3033, 3036, 3061, 3062, 3069, 3084, 3087, 3093, 3107, 3110, 3111, 3128, 3128, 3128, 3152, 3238, 3511
Zero-point energy: 1168.5 kJ/mol
Entropy at 298.15 K (vibrations below 60 cm^-1 counted as 60): 597.1 J/(mol K)
Rotational constants (GHz): 0.530, 0.213, 0.165

49
C17H30NP
C -3.7103 1.8048 0.5557
H -4.6721 1.7309 1.0626
H -1.3496 1.3275 -0.5063
C -3.0359 3.1831 0.7507
C -2.5530 -3.5184 0.1377
H 0.5413 -1.3785 1.1755
H 4.9502 -2.1117 -2.7498
H -0.2627 0.6776 2.2385
H -2.4836 -4.5806 -0.0479
C 2.2184 -0.2667 -0.8815
H 5.8270 0.3994 -1.8511
C -2.6761 0.8155 1.0768
H -0.8957 3.5560 0.3646
C -1.5263 2.8943 0.9570
C 1.1225 -1.2643 -1.2795
H -3.4502 3.6995 1.6154
H -3.7300 -1.0753 1.0747
H -1.5919 -1.3310 2.2830
H -3.4022 -2.9979 -0.2832
H 1.0967 2.3814 1.0432
H 0.9104 1.3895 -1.3469
H 4.7455 1.4968 -1.0028
C -1.6319 -2.8894 0.8684
C -0.1686 0.6656 1.1443
P 3.5154 -0.2380 -2.2033
C -0.2730 -0.8077 0.7022
H -1.2520 3.0371 2.0057
C 1.1751 1.3165 0.8123
H 2.7018 -0.6202 0.0370
H -0.8018 -3.4670 1.2657
C -2.8118 -0.6393 0.6743
C 4.0290 -2.0046 -2.1773
C -1.3648 1.4212 0.5850
C 1.6869 1.1475 -0.6200
C 4.9244 0.4499 -1.2426
H 3.2702 -2.6275 -2.6479
H 1.0264 -1.2848 -2.3698
H -3.8824 1.6123 -0.5059
H -2.6678 0.8717 2.1749
H 1.4397 -2.2680 -0.9626
H 4.2035 -2.3609 -1.1598
N -0.1891 -0.9132 -0.7543
H 5.0917 -0.1038 -0.3166
C -1.6031 -1.4237 1.1903
H 2.4932 1.8694 -0.7712
H -3.2026 3.8267 -0.1115
H -2.8715 -0.7061 -0.4160
H -0.8481 -1.6120 -1.0743
H 1.9388 0.9160 1.4867

C=C[C@@H](N/C=C/c1ccc(C#N)cc1)C(C)=O, C14H14N2O

Vibrational wavenumbers, cm⁻¹: 28, 33, 53, 72, 82, 98, 133, 147, 155, 182, 203, 218, 245, 285, 346, 375, 407, 420, 470, 486, 498, 508, 551, 556, 559, 620, 642, 657, 661, 735, 774, 818, 821, 845, 865, 887, 945, 961, 970, 975, 987, 1002, 1017, 1027, 1037, 1058, 1131, 1147, 1197, 1206, 1228, 1233, 1278, 1287, 1307, 1326, 1334, 1351, 1366, 1374, 1394, 1445, 1457, 1467, 1479, 1506, 1548, 1600, 1655, 1684, 1702, 1776, 2276, 3006, 3051, 3126, 3154, 3168, 3173, 3180, 3183, 3184, 3191, 3208, 3209, 3245, 3605
Zero-point energy: 651.1 kJ/mol
Entropy at 298.15 K (vibrations below 60 cm^-1 counted as 60): 548.3 J/(mol K)
Rotational constants (GHz): 1.437, 0.171, 0.162

31
C14H14N2O
H -0.1182 -2.2360 -4.3477
H -0.4961 -1.9186 0.1504
C 0.0752 -1.2805 -2.4388
H 1.0556 0.5033 2.4168
H -2.4562 2.6934 1.5435
H 0.8061 0.8647 0.1464
H -1.3916 -0.4344 5.6689
O 0.0141 2.7233 2.0962
C 1.6962 0.4878 -2.3100
C -0.0255 0.3922 2.5588
C -0.1865 -0.9551 0.5343
C -0.6491 1.7128 2.0674
C -1.2339 -0.4621 4.6012
H 2.7714 0.9150 -4.1178
C 1.3732 -0.6920 -4.3813
C 0.3945 -1.4804 -3.7702
N -0.5446 -0.7495 1.8508
H 0.2526 1.0141 4.6345
H -2.6858 1.0959 2.3177
C 2.0202 0.3003 -3.6438
C 0.4464 -0.0721 -0.2608
H -0.7079 -1.8793 -1.9957
H 2.2041 1.2557 -1.7421
N 1.9548 -1.0591 -6.8797
H -1.8527 -1.1411 4.0307
C 0.7300 -0.3033 -1.6755
C -0.3207 0.3223 4.0312
H -0.6026 -1.5889 2.4031
C -2.0824 1.6778 1.6232
H -2.1376 1.1877 0.6507
C 1.6968 -0.8938 -5.7622